## Calculated enthalpies of homolysis (gas phase, 298.15 K, from a machine-learned potential, ±2 kJ/mol)

### COC(=O)CC(C)(C)F

{"bond": "C-F", "radicals_formed": "COC(=O)C[C](C)C + [F]", "enthalpy_of_homolysis_kj_per_mol": 484}
{"bond": "C-H", "radicals_formed": "[CH2]C(C)(F)CC(=O)OC + [H]", "enthalpy_of_homolysis_kj_per_mol": 433}
{"bond": "C-O", "radicals_formed": "C[O] + CC(C)(F)C[C]=O", "enthalpy_of_homolysis_kj_per_mol": 421}
{"bond": "C-H", "radicals_formed": "[CH2]OC(=O)CC(C)(C)F + [H]", "enthalpy_of_homolysis_kj_per_mol": 416}
{"bond": "C-H", "radicals_formed": "COC(=O)[CH]C(C)(C)F + [H]", "enthalpy_of_homolysis_kj_per_mol": 401}
{"bond": "C-C", "radicals_formed": "CO[C]=O + [CH2]C(C)(C)F", "enthalpy_of_homolysis_kj_per_mol": 396}
{"bond": "C-C", "radicals_formed": "COC(=O)C[C](C)F + [CH3]", "enthalpy_of_homolysis_kj_per_mol": 384}
{"bond": "C-O", "radicals_formed": "[CH3] + CC(C)(F)CC([O])=O", "enthalpy_of_homolysis_kj_per_mol": 369}
{"bond": "C-C", "radicals_formed": "[CH2]C(=O)OC + C[C](C)F", "enthalpy_of_homolysis_kj_per_mol": 360}

### C=C(C)CC(C)O

{"bond": "C-H", "radicals_formed": "[CH]=C(C)CC(C)O + [H]", "enthalpy_of_homolysis_kj_per_mol": 469}
{"bond": "O-H", "radicals_formed": "C=C(C)CC(C)[O] + [H]", "enthalpy_of_homolysis_kj_per_mol": 449}
{"bond": "C-H", "radicals_formed": "[CH2]C(O)CC(=C)C + [H]", "enthalpy_of_homolysis_kj_per_mol": 430}
{"bond": "C-C", "radicals_formed": "C=[C]C + [CH2]C(C)O", "enthalpy_of_homolysis_kj_per_mol": 420}
{"bond": "C-C", "radicals_formed": "C=[C]CC(C)O + [CH3]", "enthalpy_of_homolysis_kj_per_mol": 415}
{"bond": "C-O", "radicals_formed": "C=C(C)C[CH]C + [OH]", "enthalpy_of_homolysis_kj_per_mol": 406}
{"bond": "C-H", "radicals_formed": "C=C(C)C[C](C)O + [H]", "enthalpy_of_homolysis_kj_per_mol": 391}
{"bond": "C-H", "radicals_formed": "C=C(C)[CH]C(C)O + [H]", "enthalpy_of_homolysis_kj_per_mol": 374}
{"bond": "C-H", "radicals_formed": "[CH2]C(=C)CC(C)O + [H]", "enthalpy_of_homolysis_kj_per_mol": 371}
{"bond": "C-C", "radicals_formed": "C=C(C)C[CH]O + [CH3]", "enthalpy_of_homolysis_kj_per_mol": 363}
{"bond": "C-C", "radicals_formed": "[CH2]C(=C)C + C[CH]O", "enthalpy_of_homolysis_kj_per_mol": 312}

### O=COCc1cccs1

{"bond": "C-H", "radicals_formed": "O=COCc1cc[c]s1 + [H]", "enthalpy_of_homolysis_kj_per_mol": 492}
{"bond": "C-H", "radicals_formed": "O=COCc1[c]ccs1 + [H]", "enthalpy_of_homolysis_kj_per_mol": 487}
{"bond": "C-H", "radicals_formed": "O=COCc1c[c]cs1 + [H]", "enthalpy_of_homolysis_kj_per_mol": 484}
{"bond": "C-C", "radicals_formed": "[CH2]OC=O + [c]1cccs1", "enthalpy_of_homolysis_kj_per_mol": 447}
{"bond": "C-O", "radicals_formed": "[CH]=O + [O]Cc1cccs1", "enthalpy_of_homolysis_kj_per_mol": 422}
{"bond": "C-H", "radicals_formed": "O=[C]OCc1cccs1 + [H]", "enthalpy_of_homolysis_kj_per_mol": 413}
{"bond": "C-H", "radicals_formed": "O=CO[CH]c1cccs1 + [H]", "enthalpy_of_homolysis_kj_per_mol": 358}
{"bond": "C-O", "radicals_formed": "[O]C=O + [CH2]c1cccs1", "enthalpy_of_homolysis_kj_per_mol": 318}